Calculated electron affinities of radicals (gas phase, 298.15 K, from a machine-learned potential, ±2 kJ/mol):

radical	anion	electron affinity (kJ/mol)
[CH2]C(=O)C(c1ccccc1)C(C)(C)C	[CH2-]C(=O)C(c1ccccc1)C(C)(C)C	207.7
CC(=O)[C](c1ccccc1)C(C)(C)C	CC(=O)[C-](c1ccccc1)C(C)(C)C	186.7
[CH2]C(=O)C(c1ccccc1)c1ccc(C)cc1	[CH2-]C(=O)C(c1ccccc1)c1ccc(C)cc1	215.9
CC(=O)[C](c1ccccc1)c1ccc(C)cc1	CC(=O)[C-](c1ccccc1)c1ccc(C)cc1	201.2
[CH2]C(=O)CC(Br)c1ccccc1	[CH2-]C(=O)CC(Br)c1ccccc1	223.4
[CH2]C(=O)CC(c1ccccc1)[N+](=O)[O-]	[CH2-]C(=O)CC(c1ccccc1)[N+](=O)[O-]	237.0
CC(=O)[CH]C(c1ccccc1)[N+](=O)[O-]	CC(=O)[CH-]C(c1ccccc1)[N+](=O)[O-]	250.8